## Bond dissociation enthalpy by substituent, calculated (gas phase, 298.15 K, ±0.5 kcal/mol)

substituent	molecule	product	bond dissociation enthalpy (kcal/mol)
2-thienyl	CC(=O)CC(Br)CCc1cccs1	CC(=O)C[CH]CCc1cccs1 + [Br]	71.4
chloro	CC(=O)CC(Br)CCCl	CC(=O)C[CH]CCCl + [Br]	70.6
propargyl	C#CCCCC(Br)CC(C)=O	C#CCCC[CH]CC(C)=O + [Br]	71.6
hydroxymethyl	CC(=O)CC(Br)CCCO	CC(=O)C[CH]CCCO + [Br]	68.3
H	CCC(Br)CC(C)=O	CC[CH]CC(C)=O + [Br]	71.9
carboxymethyl	CC(=O)CC(Br)CCCC(=O)O	CC(=O)C[CH]CCCC(=O)O + [Br]	71.0
cyclopropyl	CC(=O)CC(Br)CCC1CC1	CC(=O)C[CH]CCC1CC1 + [Br]	72.1

substituent	molecule	product	bond dissociation enthalpy (kcal/mol)
acetoxy	C#CCCCCCOC(C)=O	C#CCC[CH2] + [CH2]COC(C)=O	90.4
aminomethyl	C#CCCCCCCN	C#CCC[CH2] + [CH2]CCN	89.0
chloro	C#CCCCCCCl	C#CCC[CH2] + [CH2]CCl	89.2
methoxycarbonyl	C#CCCCCCC(=O)OC	C#CCC[CH2] + [CH2]CC(=O)OC	89.7
cyclopropyl	C#CCCCCCC1CC1	C#CCC[CH2] + [CH2]CC1CC1	89.1
methylsulfonyl	C#CCCCCCS(C)(=O)=O	C#CCC[CH2] + [CH2]CS(C)(=O)=O	88.7
vinyl	C#CCCCCCC=C	C#CCC[CH2] + [CH2]CC=C	89.3
formyl	C#CCCCCCC=O	C#CCC[CH2] + [CH2]CC=O	89.1
H	C#CCCCCC	C#CCC[CH2] + [CH2]C	88.6
phenyl	C#CCCCCCc1ccccc1	C#CCC[CH2] + [CH2]Cc1ccccc1	89.9
tert-butyl	C#CCCCCCC(C)(C)C	C#CCC[CH2] + [CH2]CC(C)(C)C	88.4
hydroxymethyl	C#CCCCCCCO	C#CCC[CH2] + [CH2]CCO	88.9

substituent	molecule	product	bond dissociation enthalpy (kcal/mol)
trifluoromethyl	CSC1CCN(C(F)(F)F)C1	CSC1[CH]CN(C(F)(F)F)C1 + [H]	98.0
methylthio	CSC1CCN(SC)C1	CSC1[CH]CN(SC)C1 + [H]	97.6
methylsulfonyl	CSC1CCN(S(C)(=O)=O)C1	CSC1[CH]CN(S(C)(=O)=O)C1 + [H]	98.3
methoxycarbonyl	COC(=O)N1CCC(SC)C1	COC(=O)N1C[CH]C(SC)C1 + [H]	97.7
tert-butyl	CSC1CCN(C(C)(C)C)C1	CSC1[CH]CN(C(C)(C)C)C1 + [H]	96.6
fluoro	CSC1CCN(F)C1	CSC1[CH]CN(F)C1 + [H]	98.3
carbamoyl	CSC1CCN(C(N)=O)C1	CSC1[CH]CN(C(N)=O)C1 + [H]	98.2
carboxy	CSC1CCN(C(=O)O)C1	CSC1[CH]CN(C(=O)O)C1 + [H]	97.7
ethynyl	C#CN1CCC(SC)C1	C#CN1C[CH]C(SC)C1 + [H]	96.6
ethyl	CCN1CCC(SC)C1	CCN1C[CH]C(SC)C1 + [H]	97.7
amino	CSC1CCN(N)C1	CSC1[CH]CN(N)C1 + [H]	97.0
formyl	CSC1CCN(C=O)C1	CSC1[CH]CN(C=O)C1 + [H]	97.5